Calculated reaction thermochemistry (isolated molecules, 298.15 K, from a machine-learned potential, ±0.7 kcal/mol)

reaction: type, heat of reaction (kcal/mol), ΔG (kcal/mol), log10 K
CCc1nc(SC)cs1 + O[N+](=O)[O-] → CCc1nc(SC)c([N+](=O)[O-])s1 + O: nitration of the aromatic ring with nitric acid, -26.8, -24.8, 18.2
CCc1nc(SC)cs1 + C → CC + CSc1csc(C)n1: exchange of groups with methane, 2.8, 1.5, -1.1
CCc1nc(SC)cs1 + ClCl → CSc1csc(C(C)Cl)n1 + Cl: chlorination of a saturated carbon, -28.2, -27.2, 19.9
CCc1nc(SC)cs1 + OO → CCc1nc(S(C)=O)cs1 + O: oxidation of the sulfur atom with hydrogen peroxide, -50.6, -48.9, 35.8
CCc1nc(SC)cs1 + ClCl → CCc1nc(SC)c(Cl)s1 + Cl: chlorination of the aromatic ring, -24.7, -24.2, 17.7
CCc1nc(SC)cs1 + ClCl → CSc1csc(CCCl)n1 + Cl: chlorination of a saturated carbon, -28.2, -27.4, 20.1
CCc1nc([N+](=O)[O-])cs1 + O[N+](=O)[O-] → CCc1nc([N+](=O)[O-])c([N+](=O)[O-])s1 + O: nitration of the aromatic ring with nitric acid, -15.5, -14.3, 10.5
CCc1nc([N+](=O)[O-])cs1 + ClCl → CC(Cl)c1nc([N+](=O)[O-])cs1 + Cl: chlorination of a saturated carbon, -28.6, -27.5, 20.2
CCc1nc([N+](=O)[O-])cs1 + 3 [H][H] → CCc1nc(N)cs1 + 2 O: reduction of the nitro group with hydrogen, -114.3, -111.1, 81.4
CCc1nc([N+](=O)[O-])cs1 + C → CC + Cc1nc([N+](=O)[O-])cs1: exchange of groups with methane, 2.8, 1.5, -1.1
CCc1nc([N+](=O)[O-])cs1 + ClCl → CCc1nc([N+](=O)[O-])c(Cl)s1 + Cl: chlorination of the aromatic ring, -20.3, -19.8, 14.5
CCc1nc([N+](=O)[O-])cs1 + ClCl → O=[N+]([O-])c1csc(CCCl)n1 + Cl: chlorination of a saturated carbon, -28.0, -27.1, 19.8
CCc1nccs1 + C → CC + Cc1nccs1: exchange of groups with methane, 2.7, 1.5, -1.1
CCc1nccs1 + ClCl → CCc1ncc(Cl)s1 + Cl: chlorination of the aromatic ring, -24.3, -24.0, 17.6
CCc1nccs1 + ClCl → ClCCc1nccs1 + Cl: chlorination of a saturated carbon, -28.3, -27.6, 20.2
CCc1nccs1 + ClCl → CCc1nc(Cl)cs1 + Cl: chlorination of the aromatic ring, -27.9, -27.4, 20.1
CCc1nccs1 + O[N+](=O)[O-] → CCc1nc([N+](=O)[O-])cs1 + O: nitration of the aromatic ring with nitric acid, -26.8, -25.5, 18.7
CCc1nccs1 + ClCl → CC(Cl)c1nccs1 + Cl: chlorination of a saturated carbon, -28.6, -27.8, 20.4
CCc1nccs1 + O[N+](=O)[O-] → CCc1ncc([N+](=O)[O-])s1 + O: nitration of the aromatic ring with nitric acid, -24.5, -23.3, 17.1
CN(C)c1csc(C(=O)O)n1 + ClCl → CN(C)c1nc(C(=O)O)sc1Cl + Cl: chlorination of the aromatic ring, -21.7, -21.2, 15.5
CN(C)c1csc(C(=O)O)n1 + C → Cc1nc(N(C)C)cs1 + O=CO: exchange of groups with methane, 6.6, 3.8, -2.8
CN(C)c1csc(C(=O)O)n1 + O[N+](=O)[O-] → CN(C)c1nc(C(=O)O)sc1[N+](=O)[O-] + O: nitration of the aromatic ring with nitric acid, -21.4, -19.9, 14.6
CN(C)c1csc(C(=O)O)n1 → CN(C)c1cscn1 + O=C=O: loss of carbon dioxide, -5.1, -15.8, 11.6
CN(C)c1csc(C(=O)O)n1 + ClCl → CN(CCl)c1csc(C(=O)O)n1 + Cl: chlorination of a saturated carbon, -32.5, -31.6, 23.2
CN(C)c1csc(C(=O)O)n1 + CN → CNC(=O)c1nc(N(C)C)cs1 + O: condensation of the acid with methylamine, -10.4, -10.1, 7.4
CN(C)c1csc(C(=O)O)n1 + CO → COC(=O)c1nc(N(C)C)cs1 + O: esterification with methanol, -3.6, -2.5, 1.9
CN(C)c1csc(C(N)=O)n1 + ClCl → CN(CCl)c1csc(C(N)=O)n1 + Cl: chlorination of a saturated carbon, -33.1, -32.1, 23.6
CN(C)c1csc(C(N)=O)n1 + ClCl → CN(C)c1nc(C(N)=O)sc1Cl + Cl: chlorination of the aromatic ring, -22.1, -21.6, 15.8
CN(C)c1csc(C(N)=O)n1 + O → CN(C)c1csc(C(=O)O)n1 + N: hydrolysis of the C(=O)-N bond, 4.4, 4.9, -3.6
CN(C)c1csc(C(N)=O)n1 + C → Cc1nc(N(C)C)cs1 + NC=O: exchange of groups with methane, 9.4, 6.5, -4.8
CN(C)c1csc(C(N)=O)n1 + O[N+](=O)[O-] → CN(C)c1nc(C(N)=O)sc1[N+](=O)[O-] + O: nitration of the aromatic ring with nitric acid, -22.5, -21.0, 15.4
CN(C)c1csc(Cc2ccccc2)n1 + C → Cc1ccccc1 + Cc1nc(N(C)C)cs1: exchange of groups with methane, 2.6, -1.3, 1.0
CN(C)c1csc(Cc2ccccc2)n1 + ClCl → CN(CCl)c1csc(Cc2ccccc2)n1 + Cl: chlorination of a saturated carbon, -34.0, -33.1, 24.2
CN(C)c1csc(Cc2ccccc2)n1 + ClCl → CN(C)c1csc(Cc2ccc(Cl)cc2)n1 + Cl: chlorination of the aromatic ring, -29.4, -28.7, 21.1
CN(C)c1csc(Cc2ccccc2)n1 + O[N+](=O)[O-] → CN(C)c1nc(Cc2ccccc2)sc1[N+](=O)[O-] + O: nitration of the aromatic ring with nitric acid, -24.4, -22.9, 16.8
CN(C)c1csc(Cc2ccccc2)n1 + ClCl → CN(C)c1csc(Cc2cccc(Cl)c2)n1 + Cl: chlorination of the aromatic ring, -29.6, -28.7, 21.1
CN(C)c1csc(Cc2ccccc2)n1 + ClCl → CN(C)c1csc(C(Cl)c2ccccc2)n1 + Cl: chlorination of a saturated carbon, -27.0, -26.3, 19.3
CN(C)c1csc(Cc2ccccc2)n1 + O[N+](=O)[O-] → CN(C)c1csc(Cc2ccccc2[N+](=O)[O-])n1 + O: nitration of the aromatic ring with nitric acid, -29.0, -26.8, 19.7
CN(C)c1csc(Cl)n1 + O[N+](=O)[O-] → CN(C)c1nc(Cl)sc1[N+](=O)[O-] + O: nitration of the aromatic ring with nitric acid, -23.7, -22.3, 16.3
CN(C)c1csc(Cl)n1 + ClCl → CN(CCl)c1csc(Cl)n1 + Cl: chlorination of a saturated carbon, -33.1, -32.3, 23.7
CN(C)c1csc(Cl)n1 + ClCl → CN(C)c1nc(Cl)sc1Cl + Cl: chlorination of the aromatic ring, -21.5, -21.1, 15.5
CN(C)c1csc(F)n1 + O[N+](=O)[O-] → CN(C)c1nc(F)sc1[N+](=O)[O-] + O: nitration of the aromatic ring with nitric acid, -24.3, -22.9, 16.8
CN(C)c1csc(F)n1 + ClCl → CN(CCl)c1csc(F)n1 + Cl: chlorination of a saturated carbon, -33.0, -32.3, 23.7
CN(C)c1csc(F)n1 + ClCl → CN(C)c1nc(F)sc1Cl + Cl: chlorination of the aromatic ring, -21.2, -20.9, 15.3
CN(C)c1csc(N(C)C)n1 + ClCl → CN(C)c1csc(N(C)CCl)n1 + Cl: chlorination of a saturated carbon, -32.0, -30.9, 22.7
CN(C)c1csc(N(C)C)n1 + O[N+](=O)[O-] → CN(C)c1nc(N(C)C)c([N+](=O)[O-])s1 + O: nitration of the aromatic ring with nitric acid, -28.1, -27.0, 19.8
CN(C)c1csc(N(C)C)n1 + ClCl → CN(C)c1nc(N(C)C)c(Cl)s1 + Cl: chlorination of the aromatic ring, -21.9, -21.7, 15.9
CN(C)c1csc(N(C)C)n1 + ClCl → CN(C)c1nc(N(C)CCl)cs1 + Cl: chlorination of a saturated carbon, -34.0, -33.2, 24.3
CN(C)c1csc(N)n1 + ClCl → CN(CCl)c1csc(N)n1 + Cl: chlorination of a saturated carbon, -33.8, -33.2, 24.3
CN(C)c1csc(N)n1 + O[N+](=O)[O-] → CN(C)c1nc(N)sc1[N+](=O)[O-] + O: nitration of the aromatic ring with nitric acid, -27.1, -25.7, 18.9
CN(C)c1csc(N)n1 + ClCl → CN(C)c1nc(N)sc1Cl + Cl: chlorination of the aromatic ring, -21.6, -21.3, 15.6
CN(C)c1csc([N+](=O)[O-])n1 + ClCl → CN(CCl)c1csc([N+](=O)[O-])n1 + Cl: chlorination of a saturated carbon, -32.4, -31.4, 23.0
CN(C)c1csc([N+](=O)[O-])n1 + 3 [H][H] → CN(C)c1csc(N)n1 + 2 O: reduction of the nitro group with hydrogen, -117.9, -114.5, 83.9
CN(C)c1csc([N+](=O)[O-])n1 + ClCl → CN(C)c1nc([N+](=O)[O-])sc1Cl + Cl: chlorination of the aromatic ring, -21.5, -21.0, 15.4
CN(C)c1csc([N+](=O)[O-])n1 + O[N+](=O)[O-] → CN(C)c1nc([N+](=O)[O-])sc1[N+](=O)[O-] + O: nitration of the aromatic ring with nitric acid, -21.3, -19.9, 14.6
CN(C)c1cscn1 + O[N+](=O)[O-] → CN(C)c1csc([N+](=O)[O-])n1 + O: nitration of the aromatic ring with nitric acid, -24.6, -23.5, 17.2
CN(C)c1cscn1 + ClCl → CN(C)c1ncsc1Cl + Cl: chlorination of the aromatic ring, -21.7, -21.3, 15.6
CN(C)c1cscn1 + ClCl → CN(CCl)c1cscn1 + Cl: chlorination of a saturated carbon, -33.4, -32.8, 24.1
CN(C)c1cscn1 + ClCl → CN(C)c1csc(Cl)n1 + Cl: chlorination of the aromatic ring, -27.1, -26.6, 19.5
CN(C)c1cscn1 + O[N+](=O)[O-] → CN(C)c1ncsc1[N+](=O)[O-] + O: nitration of the aromatic ring with nitric acid, -23.6, -22.2, 16.3